## Proton affinities (calculated, isolated molecules, 298.15 K, ±0.5 kcal/mol)

### CCC1CCC(CO)C1

ion formed,atom,proton affinity (kcal/mol)
CCC1CCC(C[OH2+])C1,O,191.9

### O=CC1C=C1

ion formed,atom,proton affinity (kcal/mol)
[OH+]=CC1C=C1,O,196.6

### C=CCS(=O)(=O)NCOC(C)=O

ion formed,atom,proton affinity (kcal/mol)
C=CCS(=O)(=O)NCOC(C)=[OH+],O,206.9
C=CCS(=O)(=O)NC[OH+]C(C)=O,O,189.7